Bonds broken and formed (calculated, isolated molecules, 298.15 K, bond dissociation enthalpies in kcal/mol, ±0.4 kcal/mol)

CBS + methane, C → CBC + hydrogen sulfide, S; broken B-S in CBS 111.8, C-H in methane, C 104.7; formed B-C in CBC 104.4, S-H in hydrogen sulfide, S 90.9; ΔH 216.5 - 195.3 = 21.2 kcal/mol

CB[N+](=O)[O-] + chloromethane, CCl → CCB[N+](=O)[O-] + hydrogen chloride, Cl; broken C-H in CB[N+](=O)[O-] 95.6, C-Cl in chloromethane, CCl 83.6; formed C-C in CCB[N+](=O)[O-] 81.9, H-Cl in hydrogen chloride, Cl 103.0; ΔH 179.2 - 184.9 = -5.7 kcal/mol

CC#CBCC1CCC1 + hydrogen bromide, Br → CC#CBr + BCC1CCC1; broken C-B in CC#CBCC1CCC1 147.4, Br-H in hydrogen bromide, Br 87.2; formed C-Br in CC#CBr 95.5, B-H in BCC1CCC1 104.4; ΔH 234.6 - 199.9 = 34.7 kcal/mol